## Conformers (calculated, isolated molecules, atoms numbered as in the SMILES, hydrogens last, machine-learned potential, ±0.4 kJ/mol)

### C1CN[C@H]2NCCC[C@H]2NC1

conformer	shape	energy above the lowest (kJ/mol)
1	N3 on C4 equatorial; N10 on C9 axial	0.00
2	N3 on C4 equatorial; N10 on C9 axial	12.17
3	differs in other angles	19.59
4	differs in other angles	23.40
5	differs in other angles	32.74

### OCCCOB(O)O

conformer	shape	energy above the lowest (kJ/mol)
1	H9-O1-C2-C3 173°; O1-C2-C3-C4 56°; C2-C3-C4-O5 63°; C3-C4-O5-B6 -99°; C4-O5-B6-O7 -169°; hydrogen bond O8-H···O1 1.91 Å	0.00
2	H9-O1-C2-C3 -176°; O1-C2-C3-C4 65°; C2-C3-C4-O5 -137°; C3-C4-O5-B6 78°; C4-O5-B6-O7 176°; hydrogen bond O8-H···O1 1.93 Å	11.12
3	H9-O1-C2-C3 87°; O1-C2-C3-C4 -57°; C2-C3-C4-O5 -56°; C3-C4-O5-B6 -177°; C4-O5-B6-O7 -1°	18.42
4	H9-O1-C2-C3 177°; O1-C2-C3-C4 60°; C2-C3-C4-O5 177°; C3-C4-O5-B6 174°; C4-O5-B6-O7 0°	18.82
5	H9-O1-C2-C3 -169°; O1-C2-C3-C4 65°; C2-C3-C4-O5 62°; C3-C4-O5-B6 113°; C4-O5-B6-O7 -180°	22.50

### N#CCC1=C[C@H]2C=CC[C@@H]1C2

conformer	shape	energy above the lowest (kJ/mol)
1	C2-C3-C4-C5 4°	0.00
2	C2-C3-C4-C5 128°	1.20
3	C2-C3-C4-C5 -119°	1.41

### CN[C@H]1C[C@@H]1OC

conformer	shape	energy above the lowest (kJ/mol)
1	C1-N2-C3-C4 -159°; C4-C5-O6-C7 -152°	0.00
2	C1-N2-C3-C4 86°; C4-C5-O6-C7 81°	1.49
3	C1-N2-C3-C4 84°; C4-C5-O6-C7 -152°	1.73
4	C1-N2-C3-C4 -143°; C4-C5-O6-C7 -152°	8.33
5	C1-N2-C3-C4 70°; C4-C5-O6-C7 -151°	9.16